Reaction thermochemistry, computed (isolated molecules, 298.15 K, ±0.03 eV)

{"reaction": "C=CCNS(=O)(=O)CBr + Cl (hydrogen chloride) -> C=CCNS(=O)(=O)CCl + Br (hydrogen bromide)", "type": "exchange of bromine for chlorine", "delta_h_ev": 0.100, "delta_g_ev": 0.106}
{"reaction": "C=C(C(C)C)C1CC1 + BrBr (bromine) -> CC(C)C(Br)(CBr)C1CC1", "type": "addition of bromine to the C=C bond", "delta_h_ev": -1.285, "delta_g_ev": -0.750}